Enthalpies of isomers of C9H17NS, computed (gas phase, 298.15 K, ±0.2 kcal/mol)

{"isomer": "C1CC[C@H]2NCSCC[C@@H]2C1", "delta_h_relative_to_the_lowest_isomer_listed_kcal_per_mol": 0.0}
{"isomer": "C1CC[C@H]2NCSCC[C@H]2C1", "delta_h_relative_to_the_lowest_isomer_listed_kcal_per_mol": 0.7}